Enthalpies of isomers of C9H12 (calculated, isolated molecules, 298.15 K, ±0.8 kJ/mol):

isomer: relative enthalpy (kJ/mol)
C=C/C=C\C=C\CC=C: 6.3
C=C/C=C/C=C/CC=C: 0.0
C=C/C=C/C=C\CC=C: 5.3
C=C/C=C\C=C/CC=C: 12.2